# Bonds broken and formed (calculated, gas phase, 298.15 K, bond dissociation enthalpies in kcal/mol, machine-learned potential, ±0.5 kcal/mol)

COCCC(C)C#N + BrBr -> COCCBr + CC(Br)C#N; broken C-C in COCCC(C)C#N 83.3, Br-Br in BrBr 46.0; formed C-Br in COCCBr 71.2, C-Br in CC(Br)C#N 57.9; ΔH 129.3 - 129.1 = 0.2 kcal/mol